Heats of reaction, computed (isolated molecules, 298.15 K, from a machine-learned potential, ±0.03 eV)

reaction                                                                               ΔH (eV)
c1cnc2c(c1)OCC2 + chlorine (ClCl) = Clc1cnc2c(c1)OCC2 + hydrogen chloride (Cl)         -1.229
c1cnc2c(c1)SCC2 + chlorine (ClCl) = Clc1ccnc2c1SCC2 + hydrogen chloride (Cl)           -1.277
c1cnc2c(n1)CC2 + nitric acid (O[N+](=O)[O-]) = O=[N+]([O-])c1cnc2c(n1)CC2 + water (O)  -1.157
c1cnc2c(n1)CCC2 + chlorine (ClCl) = ClC1CCc2nccnc21 + hydrogen chloride (Cl)           -1.268
c1cnc2c(n1)CCO2 + chlorine (ClCl) = ClC1COc2nccnc21 + hydrogen chloride (Cl)           -1.193
c1cnc2cnoc2c1 + chlorine (ClCl) = Clc1cnc2cnoc2c1 + hydrogen chloride (Cl)             -1.194
c1cnc2cnsc2c1 + nitric acid (O[N+](=O)[O-]) = O=[N+]([O-])c1ccc2sncc2n1 + water (O)    -1.196
c1cnc2cocc2n1 + nitric acid (O[N+](=O)[O-]) = O=[N+]([O-])c1cnc2cocc2n1 + water (O)    -1.141